**Conformers, calculated (gas phase, atoms numbered as in the SMILES, hydrogens last, machine-learned potential, ±0.004 eV)**

C#C[C@H]1S[C@H](NC)C[C@@H](N(C)C/C=N\O)S1:

conformer	shape	ΔE (eV)
1	S4-C5-N6-C7 74°; C8-C9-N10-C11 50°; C9-N10-C12-C13 -64°; N10-C12-C13-N14 113°; C13-N14-O15-H33 174°; C2 on C3 equatorial; N6 on C5 axial; N10 on C9 equatorial	0.000
2	S4-C5-N6-C7 56°; C8-C9-N10-C11 44°; C9-N10-C12-C13 -71°; N10-C12-C13-N14 115°; C13-N14-O15-H33 175°	0.100
3	S4-C5-N6-C7 73°; C8-C9-N10-C11 -180°; C9-N10-C12-C13 91°; N10-C12-C13-N14 46°; C13-N14-O15-H33 -22°; C2 on C3 axial; N6 on C5 equatorial; N10 on C9 axial; hydrogen bond O15-H···N10 1.84 Å	0.105
4	S4-C5-N6-C7 82°; C8-C9-N10-C11 -159°; C9-N10-C12-C13 -155°; N10-C12-C13-N14 -171°; C13-N14-O15-H33 179°	0.138
5	S4-C5-N6-C7 71°; C8-C9-N10-C11 52°; C9-N10-C12-C13 -61°; N10-C12-C13-N14 -44°; C13-N14-O15-H33 14°; C2 on C3 equatorial; N6 on C5 axial; N10 on C9 equatorial; hydrogen bond O15-H···N10 1.86 Å	0.148

C#C[C@H]1S[C@H](Oc2ccnc(C=O)c2C)SC[C@@H]1C#N:

conformer	shape	ΔE (eV)
1	S4-C5-O6-C7 161°; C5-O6-C7-C8 -3°; N10-C11-C12-O13 173°; C2 on C3 equatorial; O6 on C5 axial; C19 on C18 equatorial	0.000
2	S4-C5-O6-C7 72°; C5-O6-C7-C8 4°; N10-C11-C12-O13 -180°; C2 on C3 equatorial; O6 on C5 axial; C19 on C18 equatorial	0.003
3	S4-C5-O6-C7 71°; C5-O6-C7-C8 7°; N10-C11-C12-O13 179°; C2 on C3 equatorial; O6 on C5 axial; C19 on C18 equatorial	0.004
4	S4-C5-O6-C7 75°; C5-O6-C7-C8 -107°; N10-C11-C12-O13 174°; C2 on C3 equatorial; O6 on C5 axial; C19 on C18 equatorial	0.056